Computed bond strengths (isolated molecules, 298.15 K, some bonds left out, machine-learned potential, ±0.02 eV):

C#CCC=CF:

{"bond": "C-H", "radicals_formed": "[C]#CCC=CF + [H]", "bond_dissociation_enthalpy_ev": 5.787}
{"bond": "C-F", "radicals_formed": "[CH]=CCC#C + [F]", "bond_dissociation_enthalpy_ev": 5.383}
{"bond": "C-H", "radicals_formed": "C#CCC=[C]F + [H]", "bond_dissociation_enthalpy_ev": 4.919}
{"bond": "C-H", "radicals_formed": "C#CC[C]=CF + [H]", "bond_dissociation_enthalpy_ev": 4.894}
{"bond": "C-C", "radicals_formed": "[C]#C + [CH2]C=CF", "bond_dissociation_enthalpy_ev": 4.737}
{"bond": "C-C", "radicals_formed": "C#C[CH2] + [CH]=CF", "bond_dissociation_enthalpy_ev": 4.005}
{"bond": "C-H", "radicals_formed": "C#C[CH]C=CF + [H]", "bond_dissociation_enthalpy_ev": 3.427}

CCc1ccc(N)[nH]1:

{"bond": "C-H", "radicals_formed": "CCc1c[c]c(N)[nH]1 + [H]", "bond_dissociation_enthalpy_ev": 5.172}
{"bond": "C-H", "radicals_formed": "CCc1[c]cc(N)[nH]1 + [H]", "bond_dissociation_enthalpy_ev": 5.150}
{"bond": "C-C", "radicals_formed": "[CH2]C + Nc1cc[c][nH]1", "bond_dissociation_enthalpy_ev": 4.739}
{"bond": "C-N", "radicals_formed": "CCc1cc[c][nH]1 + [NH2]", "bond_dissociation_enthalpy_ev": 4.695}
{"bond": "C-H", "radicals_formed": "[CH2]Cc1ccc(N)[nH]1 + [H]", "bond_dissociation_enthalpy_ev": 4.384}
{"bond": "C-H", "radicals_formed": "C[CH]c1ccc(N)[nH]1 + [H]", "bond_dissociation_enthalpy_ev": 3.645}
{"bond": "N-H", "radicals_formed": "CCc1ccc([NH])[nH]1 + [H]", "bond_dissociation_enthalpy_ev": 3.326}
{"bond": "N-H", "radicals_formed": "CCC1=CC=C(N)[N]1 + [H]", "bond_dissociation_enthalpy_ev": 3.314}
{"bond": "C-C", "radicals_formed": "[CH3] + [CH2]c1ccc(N)[nH]1", "bond_dissociation_enthalpy_ev": 3.181}

Cc1cc(N(C)C)on1:

{"bond": "C-H", "radicals_formed": "Cc1[c]c(N(C)C)on1 + [H]", "bond_dissociation_enthalpy_ev": 5.248}
{"bond": "C-C", "radicals_formed": "[CH3] + CN(C)c1c[c]no1", "bond_dissociation_enthalpy_ev": 4.720}
{"bond": "C-N", "radicals_formed": "Cc1c[c]on1 + C[N]C", "bond_dissociation_enthalpy_ev": 4.558}
{"bond": "C-H", "radicals_formed": "[CH2]c1cc(N(C)C)on1 + [H]", "bond_dissociation_enthalpy_ev": 4.054}
{"bond": "C-H", "radicals_formed": "[CH2]N(C)c1cc(C)no1 + [H]", "bond_dissociation_enthalpy_ev": 4.021}

c1cn(C2CC2)nn1:

{"bond": "C-H", "radicals_formed": "[c]1cnnn1C1CC1 + [H]", "bond_dissociation_enthalpy_ev": 5.248}
{"bond": "C-H", "radicals_formed": "[c]1cn(C2CC2)nn1 + [H]", "bond_dissociation_enthalpy_ev": 5.171}
{"bond": "C-H", "radicals_formed": "[CH]1CC1n1ccnn1 + [H]", "bond_dissociation_enthalpy_ev": 4.757}
{"bond": "C-N", "radicals_formed": "C1=CN=N[N]1 + [CH]1CC1", "bond_dissociation_enthalpy_ev": 4.511}
{"bond": "C-H", "radicals_formed": "c1cn([C]2CC2)nn1 + [H]", "bond_dissociation_enthalpy_ev": 4.499}

CSC1CCC1P(C)C:

{"bond": "C-H", "radicals_formed": "CSC1C[CH]C1P(C)C + [H]", "bond_dissociation_enthalpy_ev": 4.315}
{"bond": "C-H", "radicals_formed": "CSC1[CH]CC1P(C)C + [H]", "bond_dissociation_enthalpy_ev": 4.310}
{"bond": "C-H", "radicals_formed": "[CH2]P(C)C1CCC1SC + [H]", "bond_dissociation_enthalpy_ev": 4.238}
{"bond": "C-H", "radicals_formed": "CSC1CC[C]1P(C)C + [H]", "bond_dissociation_enthalpy_ev": 4.075}
{"bond": "C-H", "radicals_formed": "[CH2]SC1CCC1P(C)C + [H]", "bond_dissociation_enthalpy_ev": 4.046}
{"bond": "C-H", "radicals_formed": "CS[C]1CCC1P(C)C + [H]", "bond_dissociation_enthalpy_ev": 3.979}
{"bond": "C-P", "radicals_formed": "C[P]C1CCC1SC + [CH3]", "bond_dissociation_enthalpy_ev": 3.214}
{"bond": "C-S", "radicals_formed": "C[S] + CP(C)C1[CH]CC1", "bond_dissociation_enthalpy_ev": 3.199}
{"bond": "C-P", "radicals_formed": "CSC1[CH]CC1 + C[P]C", "bond_dissociation_enthalpy_ev": 3.183}
{"bond": "C-S", "radicals_formed": "[CH3] + CP(C)C1CCC1[S]", "bond_dissociation_enthalpy_ev": 3.167}

CSN1CCC(N)CC1:

{"bond": "C-H", "radicals_formed": "CSN1C[CH]C(N)CC1 + [H]", "bond_dissociation_enthalpy_ev": 4.290}
{"bond": "N-H", "radicals_formed": "CSN1CCC([NH])CC1 + [H]", "bond_dissociation_enthalpy_ev": 4.284}
{"bond": "C-H", "radicals_formed": "[CH2]SN1CCC(N)CC1 + [H]", "bond_dissociation_enthalpy_ev": 3.994}
{"bond": "C-H", "radicals_formed": "CSN1[CH]CC(N)CC1 + [H]", "bond_dissociation_enthalpy_ev": 3.944}
{"bond": "C-H", "radicals_formed": "CSN1CC[C](N)CC1 + [H]", "bond_dissociation_enthalpy_ev": 3.875}
{"bond": "C-N", "radicals_formed": "CSN1CC[CH]CC1 + [NH2]", "bond_dissociation_enthalpy_ev": 3.679}
{"bond": "N-S", "radicals_formed": "C[S] + NC1CC[N]CC1", "bond_dissociation_enthalpy_ev": 2.629}
{"bond": "C-S", "radicals_formed": "[CH3] + NC1CCN([S])CC1", "bond_dissociation_enthalpy_ev": 2.420}

CC#CC(O)Cl:

{"bond": "C-C", "radicals_formed": "[CH3] + [C]#CC(O)Cl", "bond_dissociation_enthalpy_ev": 5.526}
{"bond": "C-C", "radicals_formed": "[C]#CC + O[CH]Cl", "bond_dissociation_enthalpy_ev": 5.082}
{"bond": "O-H", "radicals_formed": "CC#CC([O])Cl + [H]", "bond_dissociation_enthalpy_ev": 4.724}
{"bond": "C-H", "radicals_formed": "[CH2]C#CC(O)Cl + [H]", "bond_dissociation_enthalpy_ev": 3.966}
{"bond": "C-H", "radicals_formed": "CC#C[C](O)Cl + [H]", "bond_dissociation_enthalpy_ev": 3.780}
{"bond": "C-O", "radicals_formed": "CC#C[CH]Cl + [OH]", "bond_dissociation_enthalpy_ev": 3.610}
{"bond": "C-Cl", "radicals_formed": "CC#C[CH]O + [Cl]", "bond_dissociation_enthalpy_ev": 3.014}